## Deprotonation enthalpies of COC(=O)CCOC=O, computed (isolated molecules, 298.15 K, ±2 kJ/mol)

ion formed: atom, deprotonation enthalpy (kJ/mol)
COC(=O)[CH-]COC=O: C, 1497.8